One bond to hydrogen stretched or pressed: calculated positions (bohr) and forces (hartree/bohr, ±0.00018); atoms in the order of the SMILES, hydrogens last

molecule                  bond     relaxed length (bohr)  length (bohr)  force on H, away from its neighbour (hartree/bohr)  energy above the relaxed shape (hartree)
CC/C=C/C=C\C=C/C(C)(C)C   C1–H14   2.056                  1.809          0.1253                                              0.0137
PCCc1ccccc1               C8–H19   2.044                  2.247          -0.0542                                             0.0061
Nc1ccc([SiH2]OCC2CC2)cc1  C10–H23  2.039                  1.877          0.0751                                              0.0056

# CC/C=C/C=C\C=C/C(C)(C)C

atom x y z Fx Fy Fz
C1 -3.556 8.933 5.219 0.0841 0.0425 0.0739
C2 -0.963 7.922 4.452 0.0016 0.0010 0.0012
C3 -0.829 5.108 4.627 -0.0003 0.0002 0.0002
C4 -0.373 3.559 2.673 0.0001 0.0001 -0.0007
C5 -0.291 0.834 2.918 -0.0001 -0.0002 0.0001
C6 0.146 -0.856 1.053 0.0001 -0.0003 -0.0004
C7 0.618 -0.225 -1.573 -0.0001 0.0007 0.0002
C8 1.063 -1.817 -3.506 0.0002 -0.0004 0.0002
C9 1.207 -4.680 -3.514 0.0002 0.0000 0.0002
C10 -1.313 -5.854 -2.704 -0.0002 -0.0005 -0.0002
C11 1.771 -5.535 -6.218 0.0002 0.0003 0.0000
C12 3.347 -5.624 -1.805 0.0000 -0.0002 -0.0007
H13 -4.031 8.347 7.136 0.0016 0.0010 0.0008
H14 -4.841 8.303 4.112 -0.0885 -0.0439 -0.0770
H15 -3.596 10.992 5.156 0.0014 -0.0002 0.0013
H16 -0.511 8.511 2.527 -0.0002 0.0000 0.0003
H17 0.471 8.751 5.686 0.0003 -0.0002 -0.0003
H18 -1.163 4.284 6.479 0.0000 -0.0001 0.0001
H19 -0.051 4.390 0.827 0.0000 -0.0001 0.0003
H20 -0.622 0.105 4.805 0.0001 0.0000 0.0000
H21 0.138 -2.830 1.572 0.0000 0.0000 0.0001
H22 0.611 1.768 -2.037 0.0000 -0.0002 0.0000
H23 1.370 -0.936 -5.332 0.0000 0.0001 -0.0002
H24 -1.819 -5.354 -0.776 0.0001 0.0002 0.0002
H25 -1.199 -7.911 -2.824 0.0000 0.0002 0.0000
H26 -2.835 -5.220 -3.939 0.0000 0.0000 0.0000
H27 3.562 -4.754 -6.875 -0.0002 0.0000 0.0000
H28 0.286 -4.915 -7.507 0.0000 0.0000 -0.0001
H29 1.892 -7.590 -6.318 0.0000 -0.0002 0.0001
H30 3.490 -7.679 -1.929 -0.0001 0.0002 0.0001
H31 3.046 -5.118 0.164 0.0000 0.0001 0.0003
H32 5.147 -4.816 -2.397 0.0001 -0.0001 0.0001

# PCCc1ccccc1

atom x y z Fx Fy Fz
P1 1.508 7.058 -0.870 0.0001 0.0000 -0.0001
C2 1.572 3.621 -0.240 0.0000 0.0000 0.0001
C3 -0.914 2.205 -0.648 0.0002 0.0000 0.0004
C4 -0.657 -0.568 -0.075 -0.0001 -0.0003 -0.0003
C5 -1.092 -1.486 2.355 -0.0003 0.0003 0.0009
C6 -0.766 -4.033 2.912 0.0000 0.0004 -0.0005
C7 0.005 -5.702 1.035 0.0006 -0.0023 -0.0008
C8 0.443 -4.809 -1.397 0.0147 -0.0315 -0.0362
C9 0.113 -2.261 -1.944 0.0006 -0.0007 -0.0017
H10 0.235 6.944 -3.218 0.0000 0.0000 0.0001
H11 -0.730 7.604 0.486 0.0000 -0.0001 0.0000
H12 2.213 3.376 1.707 0.0000 0.0000 -0.0002
H13 3.050 2.814 -1.433 -0.0001 0.0000 0.0001
H14 -1.526 2.465 -2.599 -0.0001 0.0000 -0.0004
H15 -2.370 3.036 0.554 0.0001 0.0000 0.0000
H16 -1.700 -0.195 3.822 0.0000 -0.0001 -0.0002
H17 -1.123 -4.715 4.804 0.0001 -0.0001 -0.0001
H18 0.255 -7.683 1.462 -0.0001 0.0001 0.0000
H19 1.095 -6.226 -3.015 -0.0158 0.0341 0.0390
H20 0.448 -1.576 -3.842 0.0000 0.0002 -0.0001

# Nc1ccc([SiH2]OCC2CC2)cc1

atom x y z Fx Fy Fz
N1 -1.279 -0.243 -7.615 0.0000 -0.0001 0.0001
C2 0.039 0.241 -5.392 -0.0001 0.0006 0.0002
C3 -0.149 2.587 -4.198 0.0002 -0.0004 0.0001
C4 1.089 3.013 -1.924 -0.0002 0.0005 -0.0003
C5 2.540 1.139 -0.753 0.0003 0.0000 0.0002
Si6 4.002 1.664 2.379 -0.0002 0.0001 0.0002
O7 2.532 0.136 4.637 0.0002 0.0001 -0.0002
C8 -0.084 0.514 5.138 0.0002 -0.0004 0.0001
C9 -1.577 -1.828 4.602 0.0004 0.0007 -0.0006
C10 -4.364 -1.567 4.126 0.0432 0.0519 -0.0262
C11 -2.612 -2.262 1.999 0.0006 0.0007 -0.0004
C12 2.709 -1.201 -1.984 0.0002 -0.0006 -0.0001
C13 1.488 -1.654 -4.254 0.0002 -0.0005 0.0001
H14 -1.704 1.299 -8.641 -0.0001 0.0002 -0.0002
H15 -0.551 -1.631 -8.689 0.0000 0.0000 0.0000
H16 -1.267 4.069 -5.058 0.0000 0.0001 0.0000
H17 0.921 4.856 -1.046 -0.0001 -0.0002 -0.0001
H18 3.915 4.423 2.857 0.0000 0.0000 0.0000
H19 6.615 0.716 2.469 0.0000 -0.0001 0.0000
H20 -0.845 2.074 4.003 -0.0001 0.0001 0.0000
H21 -0.258 1.043 7.124 -0.0001 0.0000 -0.0001
H22 -0.968 -3.478 5.642 -0.0001 -0.0001 0.0001
H23 -5.503 -2.892 4.811 -0.0453 -0.0533 0.0274
H24 -5.148 0.319 4.126 0.0011 0.0004 -0.0006
H25 -2.669 -4.177 1.299 -0.0001 0.0001 0.0001
H26 -2.222 -0.842 0.583 0.0000 -0.0003 0.0002
H27 3.806 -2.715 -1.146 -0.0002 0.0003 -0.0001
H28 1.641 -3.483 -5.159 0.0001 0.0002 0.0000